Conformers (calculated, isolated molecules, atoms numbered as in the SMILES, hydrogens last, machine-learned potential, ±0.004 eV):

NC/C=N\OC(=O)CCCl:

conformer: shape | ΔE (eV)
1: H11-N1-C2-C3 -61°; N1-C2-C3-N4 68°; C3-N4-O5-C6 178°; N4-O5-C6-O7 178°; O5-C6-C8-C9 -179° | 0.000
2: H11-N1-C2-C3 -59°; N1-C2-C3-N4 69°; C3-N4-O5-C6 -161°; N4-O5-C6-O7 4°; O5-C6-C8-C9 -118° | 0.022
3: H11-N1-C2-C3 63°; N1-C2-C3-N4 71°; C3-N4-O5-C6 -171°; N4-O5-C6-O7 2°; O5-C6-C8-C9 -37° | 0.033
4: H11-N1-C2-C3 -57°; N1-C2-C3-N4 -67°; C3-N4-O5-C6 -179°; N4-O5-C6-O7 177°; O5-C6-C8-C9 -171° | 0.034
5: H11-N1-C2-C3 -60°; N1-C2-C3-N4 -70°; C3-N4-O5-C6 179°; N4-O5-C6-O7 -2°; O5-C6-C8-C9 176° | 0.040

CC(C)CCCP(C)C:

1: C1-C2-C4-C5 -174°; C2-C4-C5-C6 176°; C4-C5-C6-P7 178°; C5-C6-P7-C8 76° | 0.000
2: C1-C2-C4-C5 180°; C2-C4-C5-C6 -60°; C4-C5-C6-P7 -174°; C5-C6-P7-C8 -75° | 0.006
3: C1-C2-C4-C5 -180°; C2-C4-C5-C6 -59°; C4-C5-C6-P7 -177°; C5-C6-P7-C8 176° | 0.009
4: C1-C2-C4-C5 179°; C2-C4-C5-C6 -54°; C4-C5-C6-P7 -56°; C5-C6-P7-C8 -72° | 0.015
5: C1-C2-C4-C5 62°; C2-C4-C5-C6 -180°; C4-C5-C6-P7 178°; C5-C6-P7-C8 76° | 0.034

[SiH3]CO/C=C/c1ccco1:

1: Si1-C2-O3-C4 -180°; C2-O3-C4-C5 0°; C4-C5-C6-C7 -180° | 0.000
2: Si1-C2-O3-C4 180°; C2-O3-C4-C5 0°; C4-C5-C6-C7 0° | 0.060
3: Si1-C2-O3-C4 -81°; C2-O3-C4-C5 -1°; C4-C5-C6-C7 -179° | 0.063
4: Si1-C2-O3-C4 180°; C2-O3-C4-C5 -174°; C4-C5-C6-C7 -178° | 0.074
5: Si1-C2-O3-C4 80°; C2-O3-C4-C5 -163°; C4-C5-C6-C7 -178° | 0.112

[SiH3]CO/C=C\c1ccco1:

1: Si1-C2-O3-C4 175°; C2-O3-C4-C5 176°; C4-C5-C6-C7 0° | 0.000
2: Si1-C2-O3-C4 82°; C2-O3-C4-C5 -171°; C4-C5-C6-C7 0° | 0.037
3: Si1-C2-O3-C4 -78°; C2-O3-C4-C5 173°; C4-C5-C6-C7 1° | 0.038
4: Si1-C2-O3-C4 176°; C2-O3-C4-C5 176°; C4-C5-C6-C7 178° | 0.087
5: Si1-C2-O3-C4 -83°; C2-O3-C4-C5 171°; C4-C5-C6-C7 178° | 0.128

C=C[C@H](OC(=O)CC(=C)C)C(=O)O:

1: C1-C2-C3-O4 5°; C2-C3-O4-C5 171°; C3-O4-C5-O6 -2°; O4-C5-C7-C8 -50°; C5-C7-C8-C9 120° | 0.000
2: C1-C2-C3-O4 -131°; C2-C3-O4-C5 175°; C3-O4-C5-O6 -3°; O4-C5-C7-C8 -74°; C5-C7-C8-C9 121° | 0.019
3: C1-C2-C3-O4 2°; C2-C3-O4-C5 168°; C3-O4-C5-O6 -6°; O4-C5-C7-C8 170°; C5-C7-C8-C9 116° | 0.026
4: C1-C2-C3-O4 -128°; C2-C3-O4-C5 175°; C3-O4-C5-O6 -3°; O4-C5-C7-C8 -174°; C5-C7-C8-C9 -114° | 0.030
5: C1-C2-C3-O4 0°; C2-C3-O4-C5 172°; C3-O4-C5-O6 0°; O4-C5-C7-C8 -169°; C5-C7-C8-C9 -115° | 0.055

CSC=C=CC(F)(F)F:

1: C1-S2-C3-C4 -1°; C4-C5-C6-F7 0° | 0.000
2: C1-S2-C3-C4 144°; C4-C5-C6-F7 2° | 0.116